## Enthalpies of isomers (computed, isolated molecules, 298.15 K, machine-learned potential, ±0.4 kcal/mol)

### C9H8N2O

| isomer | relative enthalpy (kcal/mol) |
| --- | --- |
| Nc1cccc2cc(C=O)[nH]c12 | 0.0 |
| Cc1ccc2c(O)cncc2n1 | 2.0 |
| C#Cc1ccc(NC(C)=O)cn1 | 36.6 |
| c1cc2conc2c2c1CCN2 | 44.3 |
| CO/N=C/c1cccc(C#N)c1 | 53.1 |

### C13H16N4O2

| isomer | relative enthalpy (kcal/mol) |
| --- | --- |
| CO[C@H]1CC[C@@H]1C(=O)Nc1[nH]nc2cc(N)ccc12 | 0.0 |
| CO[C@H]1CC[C@H]1C(=O)Nc1[nH]nc2cc(N)ccc12 | 0.5 |